Conformers (computed, isolated molecules, atoms numbered as in the SMILES, hydrogens last, ±0.004 eV)

CSN(C(=O)O)C1CCC1:

conformer: shape | energy above the lowest (eV)
1: C1-S2-N3-C4 -88°; S2-N3-C4-O5 -168°; N3-C4-O6-H14 180°; S2-N3-C7-C8 -24° | 0.000
2: C1-S2-N3-C4 -83°; S2-N3-C4-O5 -177°; N3-C4-O6-H14 -179°; S2-N3-C7-C8 -126° | 0.005
3: C1-S2-N3-C4 -88°; S2-N3-C4-O5 175°; N3-C4-O6-H14 -3°; S2-N3-C7-C8 -96° | 0.024
4: C1-S2-N3-C4 77°; S2-N3-C4-O5 -4°; N3-C4-O6-H14 179°; S2-N3-C7-C8 123° | 0.067
5: C1-S2-N3-C4 99°; S2-N3-C4-O5 157°; N3-C4-O6-H14 -180°; S2-N3-C7-C8 39° | 0.094

CSN(C(=O)O)[C@H]1CO1:

1: C1-S2-N3-C4 81°; S2-N3-C4-O5 -178°; N3-C4-O6-H13 178°; S2-N3-C7-C8 -24° | 0.000
2: C1-S2-N3-C4 85°; S2-N3-C4-O5 -172°; N3-C4-O6-H13 2°; S2-N3-C7-C8 -30° | 0.025
3: C1-S2-N3-C4 -94°; S2-N3-C4-O5 -171°; N3-C4-O6-H13 -179°; S2-N3-C7-C8 -135° | 0.062
4: C1-S2-N3-C4 -89°; S2-N3-C4-O5 10°; N3-C4-O6-H13 -180°; S2-N3-C7-C8 -130° | 0.103
5: C1-S2-N3-C4 74°; S2-N3-C4-O5 -175°; N3-C4-O6-H13 179°; S2-N3-C7-C8 -134° | 0.117